## Conformers of CC(=O)N[C@@H]1N[C@@H](Oc2ncc[nH]2)CC[C@H]2OCO[C@@H]12 (calculated, isolated molecules, atoms numbered as in the SMILES, hydrogens last, ±0.4 kJ/mol)

| conformer | shape | energy above the lowest (kJ/mol) |
| --- | --- | --- |
| 1 | C1-C2-N4-C5 1°; C2-N4-C5-N6 -101°; N6-C7-O8-C9 -67°; C7-O8-C9-N10 5°; hydrogen bond N6-H···N10 2.29 Å | 0.00 |
| 2 | C1-C2-N4-C5 -173°; C2-N4-C5-N6 -92°; N6-C7-O8-C9 -159°; C7-O8-C9-N10 0° | 6.00 |
| 3 | C1-C2-N4-C5 -172°; C2-N4-C5-N6 -100°; N6-C7-O8-C9 -158°; C7-O8-C9-N10 1° | 6.38 |
| 4 | C1-C2-N4-C5 -172°; C2-N4-C5-N6 -91°; N6-C7-O8-C9 -145°; C7-O8-C9-N10 -15° | 6.43 |
| 5 | C1-C2-N4-C5 179°; C2-N4-C5-N6 56°; N6-C7-O8-C9 56°; C7-O8-C9-N10 16°; hydrogen bond N6-H···O3 2.20 Å | 10.76 |